# Computed isomers (gas phase, 298.15 K)

## C7H14O (±0.8 kJ/mol)

isomer: enthalpy above the lowest of these (kJ/mol)
CCC/C=C\CCO: 3.6
CCC/C=C/CCO: 0.0

## C12H16BrF3N2O3 (±1.3 kJ/mol)

FC(F)(F)O[C@@H]1CC[C@H](OCc2nnco2)CCC[C@H]1Br: 2.3
FC(F)(F)O[C@@H]1CC[C@H](OCc2nnco2)CCC[C@@H]1Br: 1.5
FC(F)(F)O[C@@H]1CC[C@@H](OCc2nnco2)CCC[C@@H]1Br: 1.0
FC(F)(F)O[C@@H]1CC[C@@H](OCc2nnco2)CCC[C@H]1Br: 0.0

## C3H6F3NSi (±0.8 kJ/mol)

FC(F)(F)[C@@H]1C[N@]1[SiH3]: 7.3
FC(F)(F)[C@@H]1C[N@@]1[SiH3]: 0.0

## C5H11BrOS2 (±0.8 kJ/mol)

CSCC[C@@H](Br)[S@@](C)=O: 1.8
CSCC[C@@H](Br)[S@](C)=O: 0.0

## C8H14O2 (±0.8 kJ/mol)

C1CO[C@@H]2COCC[C@@H]2C1: 23.5
C1CO[C@@H]2COCC[C@H]2C1: 0.0

## C6H10N2O4 (±0.9 kJ/mol)

N[C@@H](C(=O)O)C(=O)NC[C@@H]1CO1: 6.1
N[C@@H](C(=O)O)C(=O)NC[C@H]1CO1: 0.0

## C9H8OS (±2 kJ/mol)

C#Cc1ccc([S@@](C)=O)cc1: 227.0
O=C/C=C/C=C/c1cccs1: 105.2
O=C[C@@H]1Cc2ccccc2S1: 0.0

## C10H14ClFN2O4S (±1.2 kJ/mol)

CS(=O)(=O)[C@@H]1[C@@H](F)[C@@H](Cl)CC[C@@]1(O)Oc1cc[nH]n1: 14.0
CS(=O)(=O)[C@@H]1[C@@H](F)[C@H](Cl)CC[C@@]1(O)Oc1cc[nH]n1: 13.7
CS(=O)(=O)[C@@H]1[C@@H](F)[C@H](Cl)CC[C@]1(O)Oc1cc[nH]n1: 5.1
CS(=O)(=O)[C@@H]1[C@@H](F)[C@@H](Cl)CC[C@]1(O)Oc1cc[nH]n1: 0.0